Reaction enthalpies from bond strengths (computed, gas phase, 298.15 K, bond dissociation enthalpies in kcal/mol, ±0.6 kcal/mol)

O=S1(=O)CCC=C1S + Cl (hydrogen chloride) → O=S1(=O)C(S)=CCC1Cl + [H][H] (hydrogen): ΔH 19.9 kcal/mol
  broken: C-H in O=S1(=O)CCC=C1S 100.0, Cl-H in Cl (hydrogen chloride) 103.0
  formed: C-Cl in O=S1(=O)C(S)=CCC1Cl 79.0, H-H in [H][H] (hydrogen) 104.1

O=S1(=O)CCC=C1c1ccc(F)cc1 + CCl (chloromethane) → Cc1ccc(F)cc1 + O=S1(=O)CCC=C1Cl: ΔH 6.7 kcal/mol
  broken: C-C in O=S1(=O)CCC=C1c1ccc(F)cc1 124.0, C-Cl in CCl (chloromethane) 83.6
  formed: C-C in Cc1ccc(F)cc1 103.8, C-Cl in O=S1(=O)CCC=C1Cl 97.1

O=S1(=O)CCC=C1c1ccco1 + S (hydrogen sulfide) → O=S1(=O)CCC=C1S + c1ccoc1 (furan): ΔH 10.3 kcal/mol
  broken: C-C in O=S1(=O)CCC=C1c1ccco1 132.8, S-H in S (hydrogen sulfide) 90.9
  formed: C-S in O=S1(=O)CCC=C1S 93.5, C-H in c1ccoc1 (furan) 119.9